## Calculated bond dissociation enthalpies (isolated molecules, 298.15 K, some bonds left out, ±0.5 kcal/mol)

### OB(O)C(c1ccccc1)C(F)F

{"bond": "C-C", "radicals_formed": "OB(O)[CH]c1ccccc1 + F[CH]F", "bond_dissociation_enthalpy_kcal_per_mol": 80.1}
{"bond": "C-H", "radicals_formed": "OB(O)[C](c1ccccc1)C(F)F + [H] (hydrogen atom)", "bond_dissociation_enthalpy_kcal_per_mol": 88.3}
{"bond": "C-B", "radicals_formed": "O[B]O + FC(F)[CH]c1ccccc1", "bond_dissociation_enthalpy_kcal_per_mol": 94.3}
{"bond": "C-C", "radicals_formed": "OB(O)[CH]C(F)F + [c]1ccccc1 (phenyl radical)", "bond_dissociation_enthalpy_kcal_per_mol": 98.6}
{"bond": "C-H", "radicals_formed": "OB(O)C([C](F)F)c1ccccc1 + [H] (hydrogen atom)", "bond_dissociation_enthalpy_kcal_per_mol": 102.0}
{"bond": "C-H", "radicals_formed": "OB(O)C(c1[c]cccc1)C(F)F + [H] (hydrogen atom)", "bond_dissociation_enthalpy_kcal_per_mol": 113.0}
{"bond": "C-H", "radicals_formed": "OB(O)C(c1c[c]ccc1)C(F)F + [H] (hydrogen atom)", "bond_dissociation_enthalpy_kcal_per_mol": 113.3}
{"bond": "C-H", "radicals_formed": "OB(O)C(c1cc[c]cc1)C(F)F + [H] (hydrogen atom)", "bond_dissociation_enthalpy_kcal_per_mol": 113.6}
{"bond": "O-H", "radicals_formed": "[O]B(O)C(c1ccccc1)C(F)F + [H] (hydrogen atom)", "bond_dissociation_enthalpy_kcal_per_mol": 115.6}
{"bond": "C-F", "radicals_formed": "OB(O)C([CH]F)c1ccccc1 + [F] (fluorine atom)", "bond_dissociation_enthalpy_kcal_per_mol": 121.7}
{"bond": "B-O", "radicals_formed": "[OH] (hydroxyl radical) + O[B]C(c1ccccc1)C(F)F", "bond_dissociation_enthalpy_kcal_per_mol": 151.0}

### COCN(C)C=CN

{"bond": "C-N", "radicals_formed": "COC[N]C=CN + [CH3] (methyl radical)", "bond_dissociation_enthalpy_kcal_per_mol": 59.0}
{"bond": "C-N", "radicals_formed": "[CH2]OC + C[N]C=CN", "bond_dissociation_enthalpy_kcal_per_mol": 59.3}
{"bond": "N-H", "radicals_formed": "COCN(C)C=C[NH] + [H] (hydrogen atom)", "bond_dissociation_enthalpy_kcal_per_mol": 79.9}
{"bond": "C-O", "radicals_formed": "C[O] (methoxy radical) + [CH2]N(C)C=CN", "bond_dissociation_enthalpy_kcal_per_mol": 82.2}
{"bond": "C-H", "radicals_formed": "[CH2]N(C=CN)COC + [H] (hydrogen atom)", "bond_dissociation_enthalpy_kcal_per_mol": 92.9}
{"bond": "C-H", "radicals_formed": "CO[CH]N(C)C=CN + [H] (hydrogen atom)", "bond_dissociation_enthalpy_kcal_per_mol": 95.0}
{"bond": "C-N", "radicals_formed": "C[N]COC + [CH]=CN", "bond_dissociation_enthalpy_kcal_per_mol": 95.3}
{"bond": "C-H", "radicals_formed": "[CH2]OCN(C)C=CN + [H] (hydrogen atom)", "bond_dissociation_enthalpy_kcal_per_mol": 96.6}
{"bond": "C-N", "radicals_formed": "[CH]=CN(C)COC + [NH2] (amino radical)", "bond_dissociation_enthalpy_kcal_per_mol": 99.6}
{"bond": "C-H", "radicals_formed": "COCN(C)[C]=CN + [H] (hydrogen atom)", "bond_dissociation_enthalpy_kcal_per_mol": 104.7}
{"bond": "C-H", "radicals_formed": "COCN(C)C=[C]N + [H] (hydrogen atom)", "bond_dissociation_enthalpy_kcal_per_mol": 105.2}

### CC(=O)C1CC(S(C)(=O)=O)CCC1=O

{"bond": "C-S", "radicals_formed": "CC(=O)C1CC([S](=O)=O)CCC1=O + [CH3] (methyl radical)", "bond_dissociation_enthalpy_kcal_per_mol": 72.0}
{"bond": "C-S", "radicals_formed": "CC(=O)C1C[CH]CCC1=O + C[S](=O)=O", "bond_dissociation_enthalpy_kcal_per_mol": 72.1}
{"bond": "C-C", "radicals_formed": "C[C]=O (acetyl radical) + CS(=O)(=O)C1C[CH]C(=O)CC1", "bond_dissociation_enthalpy_kcal_per_mol": 75.2}
{"bond": "C-C", "radicals_formed": "[CH3] (methyl radical) + CS(=O)(=O)C1CCC(=O)C([C]=O)C1", "bond_dissociation_enthalpy_kcal_per_mol": 87.4}
{"bond": "C-H", "radicals_formed": "CC(=O)[C]1CC(S(C)(=O)=O)CCC1=O + [H] (hydrogen atom)", "bond_dissociation_enthalpy_kcal_per_mol": 88.6}
{"bond": "C-H", "radicals_formed": "CC(=O)C1CC(S(C)(=O)=O)C[CH]C1=O + [H] (hydrogen atom)", "bond_dissociation_enthalpy_kcal_per_mol": 90.2}
{"bond": "C-H", "radicals_formed": "[CH2]C(=O)C1CC(S(C)(=O)=O)CCC1=O + [H] (hydrogen atom)", "bond_dissociation_enthalpy_kcal_per_mol": 95.7}
{"bond": "C-H", "radicals_formed": "CC(=O)C1C[C](S(C)(=O)=O)CCC1=O + [H] (hydrogen atom)", "bond_dissociation_enthalpy_kcal_per_mol": 96.0}
{"bond": "C-H", "radicals_formed": "CC(=O)C1[CH]C(S(C)(=O)=O)CCC1=O + [H] (hydrogen atom)", "bond_dissociation_enthalpy_kcal_per_mol": 98.4}
{"bond": "C-H", "radicals_formed": "CC(=O)C1CC(S(C)(=O)=O)[CH]CC1=O + [H] (hydrogen atom)", "bond_dissociation_enthalpy_kcal_per_mol": 99.6}
{"bond": "C-H", "radicals_formed": "[CH2]S(=O)(=O)C1CCC(=O)C(C(C)=O)C1 + [H] (hydrogen atom)", "bond_dissociation_enthalpy_kcal_per_mol": 104.1}

### CS(=O)C(Br)CO

{"bond": "C-S", "radicals_formed": "C[S]=O + OC[CH]Br", "bond_dissociation_enthalpy_kcal_per_mol": 54.5}
{"bond": "C-S", "radicals_formed": "[CH3] (methyl radical) + O=[S]C(Br)CO", "bond_dissociation_enthalpy_kcal_per_mol": 56.6}
{"bond": "C-Br", "radicals_formed": "CS(=O)[CH]CO + [Br] (bromine atom)", "bond_dissociation_enthalpy_kcal_per_mol": 68.7}
{"bond": "C-C", "radicals_formed": "CS(=O)[CH]Br + [CH2]O", "bond_dissociation_enthalpy_kcal_per_mol": 88.9}
{"bond": "C-H", "radicals_formed": "CS(=O)C(Br)[CH]O + [H] (hydrogen atom)", "bond_dissociation_enthalpy_kcal_per_mol": 93.0}
{"bond": "C-O", "radicals_formed": "[CH2]C(Br)S(C)=O + [OH] (hydroxyl radical)", "bond_dissociation_enthalpy_kcal_per_mol": 95.7}
{"bond": "C-H", "radicals_formed": "CS(=O)[C](Br)CO + [H] (hydrogen atom)", "bond_dissociation_enthalpy_kcal_per_mol": 97.5}
{"bond": "C-H", "radicals_formed": "[CH2]S(=O)C(Br)CO + [H] (hydrogen atom)", "bond_dissociation_enthalpy_kcal_per_mol": 102.2}
{"bond": "O-H", "radicals_formed": "CS(=O)C(Br)C[O] + [H] (hydrogen atom)", "bond_dissociation_enthalpy_kcal_per_mol": 109.4}

### CCCC(=O)N(C)CC

{"bond": "C-C", "radicals_formed": "[CH2]N(C)C(=O)CCC + [CH3] (methyl radical)", "bond_dissociation_enthalpy_kcal_per_mol": 82.9}
{"bond": "C-C", "radicals_formed": "[CH2]CC + CCN(C)[C]=O", "bond_dissociation_enthalpy_kcal_per_mol": 85.1}
{"bond": "C-C", "radicals_formed": "[CH2]C (ethyl radical) + [CH2]C(=O)N(C)CC", "bond_dissociation_enthalpy_kcal_per_mol": 85.8}
{"bond": "C-N", "radicals_formed": "CCCC(=O)[N]CC + [CH3] (methyl radical)", "bond_dissociation_enthalpy_kcal_per_mol": 88.4}
{"bond": "C-N", "radicals_formed": "CCCC(=O)[N]C + [CH2]C (ethyl radical)", "bond_dissociation_enthalpy_kcal_per_mol": 89.0}
{"bond": "C-C", "radicals_formed": "[CH3] (methyl radical) + [CH2]CC(=O)N(C)CC", "bond_dissociation_enthalpy_kcal_per_mol": 89.6}
{"bond": "C-N", "radicals_formed": "CCC[C]=O + CC[N]C", "bond_dissociation_enthalpy_kcal_per_mol": 89.8}
{"bond": "C-H", "radicals_formed": "[CH2]N(CC)C(=O)CCC + [H] (hydrogen atom)", "bond_dissociation_enthalpy_kcal_per_mol": 91.2}
{"bond": "C-H", "radicals_formed": "C[CH]N(C)C(=O)CCC + [H] (hydrogen atom)", "bond_dissociation_enthalpy_kcal_per_mol": 92.4}
{"bond": "C-H", "radicals_formed": "CC[CH]C(=O)N(C)CC + [H] (hydrogen atom)", "bond_dissociation_enthalpy_kcal_per_mol": 94.5}
{"bond": "C-H", "radicals_formed": "C[CH]CC(=O)N(C)CC + [H] (hydrogen atom)", "bond_dissociation_enthalpy_kcal_per_mol": 98.9}
{"bond": "C-H", "radicals_formed": "[CH2]CCC(=O)N(C)CC + [H] (hydrogen atom)", "bond_dissociation_enthalpy_kcal_per_mol": 101.3}
{"bond": "C-H", "radicals_formed": "[CH2]CN(C)C(=O)CCC + [H] (hydrogen atom)", "bond_dissociation_enthalpy_kcal_per_mol": 101.9}

### CC(=O)Oc1ccnc(C2CC2)c1

{"bond": "C-O", "radicals_formed": "C[C]=O (acetyl radical) + [O]c1ccnc(C2CC2)c1", "bond_dissociation_enthalpy_kcal_per_mol": 81.2}
{"bond": "C-C", "radicals_formed": "[CH3] (methyl radical) + O=[C]Oc1ccnc(C2CC2)c1", "bond_dissociation_enthalpy_kcal_per_mol": 95.2}
{"bond": "C-H", "radicals_formed": "[CH2]C(=O)Oc1ccnc(C2CC2)c1 + [H] (hydrogen atom)", "bond_dissociation_enthalpy_kcal_per_mol": 98.4}
{"bond": "C-O", "radicals_formed": "CC([O])=O + [c]1ccnc(C2CC2)c1", "bond_dissociation_enthalpy_kcal_per_mol": 99.5}
{"bond": "C-H", "radicals_formed": "CC(=O)Oc1ccnc([C]2CC2)c1 + [H] (hydrogen atom)", "bond_dissociation_enthalpy_kcal_per_mol": 101.5}
{"bond": "C-H", "radicals_formed": "CC(=O)Oc1c[c]nc(C2CC2)c1 + [H] (hydrogen atom)", "bond_dissociation_enthalpy_kcal_per_mol": 107.2}
{"bond": "C-H", "radicals_formed": "CC(=O)Oc1ccnc(C2[CH]C2)c1 + [H] (hydrogen atom)", "bond_dissociation_enthalpy_kcal_per_mol": 108.9}
{"bond": "C-C", "radicals_formed": "CC(=O)Oc1c[c]ncc1 + [CH]1CC1", "bond_dissociation_enthalpy_kcal_per_mol": 111.3}
{"bond": "C-H", "radicals_formed": "CC(=O)Oc1[c]c(C2CC2)ncc1 + [H] (hydrogen atom)", "bond_dissociation_enthalpy_kcal_per_mol": 113.5}
{"bond": "C-H", "radicals_formed": "CC(=O)Oc1[c]cnc(C2CC2)c1 + [H] (hydrogen atom)", "bond_dissociation_enthalpy_kcal_per_mol": 115.8}

### CSSCCF

{"bond": "C-S", "radicals_formed": "[CH3] (methyl radical) + FCCS[S]", "bond_dissociation_enthalpy_kcal_per_mol": 59.3}
{"bond": "C-S", "radicals_formed": "CS[S] + [CH2]CF", "bond_dissociation_enthalpy_kcal_per_mol": 59.4}
{"bond": "S-S", "radicals_formed": "C[S] + FCC[S]", "bond_dissociation_enthalpy_kcal_per_mol": 64.7}
{"bond": "C-C", "radicals_formed": "[CH2]SSC + [CH2]F", "bond_dissociation_enthalpy_kcal_per_mol": 86.1}
{"bond": "C-H", "radicals_formed": "CSS[CH]CF + [H] (hydrogen atom)", "bond_dissociation_enthalpy_kcal_per_mol": 93.8}
{"bond": "C-H", "radicals_formed": "[CH2]SSCCF + [H] (hydrogen atom)", "bond_dissociation_enthalpy_kcal_per_mol": 95.6}
{"bond": "C-H", "radicals_formed": "CSSC[CH]F + [H] (hydrogen atom)", "bond_dissociation_enthalpy_kcal_per_mol": 98.4}
{"bond": "C-F", "radicals_formed": "[CH2]CSSC + [F] (fluorine atom)", "bond_dissociation_enthalpy_kcal_per_mol": 111.3}